# Effects of one substituent (calculated, gas phase, 298.15 K, from a machine-learned potential, ±0.6 kcal/mol)

## Bond dissociation enthalpy

substituent: molecule, product, bond dissociation enthalpy (kcal/mol)
ethynyl: C#CC(F)Cc1ccc(Cl)cc1, C#C[CH]Cc1ccc(Cl)cc1 + [F], 100.2
propynyl: CC#CC(F)Cc1ccc(Cl)cc1, CC#C[CH]Cc1ccc(Cl)cc1 + [F], 100.9
isopropenyl: C=C(C)C(F)Cc1ccc(Cl)cc1, C=C(C)[CH]Cc1ccc(Cl)cc1 + [F], 101.9
acetyl: CC(=O)C(F)Cc1ccc(Cl)cc1, CC(=O)[CH]Cc1ccc(Cl)cc1 + [F], 105.3
trifluoromethyl: FC(Cc1ccc(Cl)cc1)C(F)(F)F, [F] + FC(F)(F)[CH]Cc1ccc(Cl)cc1, 111.8
acetamido: CC(=O)NC(F)Cc1ccc(Cl)cc1, CC(=O)N[CH]Cc1ccc(Cl)cc1 + [F], 112.0
H: FCCc1ccc(Cl)cc1, [F] + [CH2]Cc1ccc(Cl)cc1, 113.2
cyclopropyl: FC(Cc1ccc(Cl)cc1)C1CC1, [F] + Clc1ccc(C[CH]C2CC2)cc1, 113.4
cyanomethyl: N#CCC(F)Cc1ccc(Cl)cc1, N#CC[CH]Cc1ccc(Cl)cc1 + [F], 114.7
aminomethyl: NCC(F)Cc1ccc(Cl)cc1, NC[CH]Cc1ccc(Cl)cc1 + [F], 115.8

## Proton affinity

substituent: molecule, product, proton affinity (kcal/mol)
cyano: N#Cc1ccc2ccc(S)cc2n1, N#Cc1ccc2ccc(S)cc2[nH+]1, 216.2
chloro: Sc1ccc2ccc(Cl)nc2c1, Sc1ccc2ccc(Cl)[nH+]c2c1, 222.0
formyl: O=Cc1ccc2ccc(S)cc2n1, O=Cc1ccc2ccc(S)cc2[nH+]1, 224.2
carboxy: O=C(O)c1ccc2ccc(S)cc2n1, O=C(O)c1ccc2ccc(S)cc2[nH+]1, 224.5
carbamoyl: NC(=O)c1ccc2ccc(S)cc2n1, NC(=O)c1ccc2ccc(S)cc2[nH+]1, 225.8
methoxy: COc1ccc2ccc(S)cc2n1, COc1ccc2ccc(S)cc2[nH+]1, 227.6
methylthio: CSc1ccc2ccc(S)cc2n1, CSc1ccc2ccc(S)cc2[nH+]1, 228.4
vinyl: C=Cc1ccc2ccc(S)cc2n1, C=Cc1ccc2ccc(S)cc2[nH+]1, 230.8
methyl: Cc1ccc2ccc(S)cc2n1, Cc1ccc2ccc(S)cc2[nH+]1, 231.6
amino: Nc1ccc2ccc(S)cc2n1, Nc1ccc2ccc(S)cc2[nH+]1, 231.9
dimethylamino: CN(C)c1ccc2ccc(S)cc2n1, CN(C)c1ccc2ccc(S)cc2[nH+]1, 237.7
aminomethyl: NCc1ccc2ccc(S)cc2n1, NCc1ccc2ccc(S)cc2[nH+]1, 238.5

nitro: O=[N+]([O-])c1cnc(C2CC2)cn1, O=[N+]([O-])c1c[nH+]c(C2CC2)cn1, 203.8
cyano: N#Cc1cnc(C2CC2)cn1, N#Cc1c[nH+]c(C2CC2)cn1, 204.5
fluoro: Fc1cnc(C2CC2)cn1, Fc1c[nH+]c(C2CC2)cn1, 209.6
bromo: Brc1cnc(C2CC2)cn1, Brc1c[nH+]c(C2CC2)cn1, 213.4
ethynyl: C#Cc1cnc(C2CC2)cn1, C#Cc1c[nH+]c(C2CC2)cn1, 215.0
vinyl: C=Cc1cnc(C2CC2)cn1, C=Cc1c[nH+]c(C2CC2)cn1, 218.5
methylthio: CSc1cnc(C2CC2)cn1, CSc1c[nH+]c(C2CC2)cn1, 219.0
phenyl: c1ccc(-c2cnc(C3CC3)cn2)cc1, c1ccc(-c2c[nH+]c(C3CC3)cn2)cc1, 220.7
cyclopropyl: c1nc(C2CC2)cnc1C1CC1, c1[nH+]c(C2CC2)cnc1C1CC1, 221.4
tert-butyl: CC(C)(C)c1cnc(C2CC2)cn1, CC(C)(C)c1c[nH+]c(C2CC2)cn1, 222.0
amino: Nc1cnc(C2CC2)cn1, Nc1c[nH+]c(C2CC2)cn1, 222.2
benzyl: c1ccc(Cc2cnc(C3CC3)cn2)cc1, c1ccc(Cc2c[nH+]c(C3CC3)cn2)cc1, 222.6